# Isomers, calculated (isolated molecules, 298.15 K, ±0.3 kcal/mol)

## C9H13N5O2S2

isomer: enthalpy above the lowest of these (kcal/mol)
- O=S(=O)(Nc1ccncn1)[C@@]12NCC[C@H]1NCS2: 13.2
- O=S(=O)(Nc1ccncn1)[C@@]12NCC[C@@H]1NCS2: 0.0

## C14H13NO3

- C=C/C=C(/C(=O)C1CC1)c1ccc([N+](=O)[O-])cc1: 0.0
- C=C/C=C(\C(=O)C1CC1)c1ccc([N+](=O)[O-])cc1: 0.9

## C11H12O2S

- O=C1[C@@H](c2cccs2)CC[C@@H]1[C@@H]1CO1: 0.6
- O=C1[C@@H](c2cccs2)CC[C@@H]1[C@H]1CO1: 0.5
- O=C1[C@H]([C@H]2CO2)CC[C@@H]1c1cccs1: 0.6
- O=C1[C@H]([C@@H]2CO2)CC[C@@H]1c1cccs1: 0.0

## C5H15O2PSi

- CP(C)[C@@H](O)[C@H](O)C[SiH3]: 0.0
- CP(C)[C@@H](O)[C@@H](O)C[SiH3]: 0.7

## C13H13FN6O3

- C#C[C@@H](O)c1[nH]c(/C(C(=O)O)=C(/C)c2n[nH]cc2F)nc1NN: 0.0
- C#C[C@@H](O)c1[nH]c(/C(C(=O)O)=C(\C)c2n[nH]cc2F)nc1NN: 2.0

## C16H23N3OS

- CS[C@@H]1[C@H]2CCC[C@@H]2N[C@H]1[C@@H](C)c1ncnc2c1CCO2: 0.0
- CS[C@@H]1[C@@H]2CCC[C@H]2N[C@@H]1[C@@H](C)c1ncnc2c1CCO2: 2.0
- CS[C@@H]1[C@H]2CCC[C@@H]2N[C@@H]1[C@@H](C)c1ncnc2c1CCO2: 3.4
- CS[C@@H]1[C@@H]2CCC[C@H]2N[C@H]1[C@H](C)c1ncnc2c1CCO2: 0.7